## Conformers, computed (isolated molecules, atoms numbered as in the SMILES, hydrogens last, from a machine-learned potential, ±0.004 eV)

### [N-]=[N+]=NC(=O)CCCCC(N)=O

| conformer | shape | relative energy (eV) |
| --- | --- | --- |
| 1 | N2-N3-C4-O5 0°; N3-C4-C6-C7 175°; C4-C6-C7-C8 -70°; C6-C7-C8-C9 169°; C7-C8-C9-C10 -68°; hydrogen bond N11-H···O5 2.12 Å | 0.000 |
| 2 | N2-N3-C4-O5 1°; N3-C4-C6-C7 -168°; C4-C6-C7-C8 70°; C6-C7-C8-C9 179°; C7-C8-C9-C10 -68° | 0.045 |
| 3 | N2-N3-C4-O5 -1°; N3-C4-C6-C7 -83°; C4-C6-C7-C8 -49°; C6-C7-C8-C9 -59°; C7-C8-C9-C10 165°; hydrogen bond N11-H···O5 2.29 Å | 0.050 |
| 4 | N2-N3-C4-O5 0°; N3-C4-C6-C7 69°; C4-C6-C7-C8 52°; C6-C7-C8-C9 53°; C7-C8-C9-C10 61° | 0.062 |
| 5 | N2-N3-C4-O5 0°; N3-C4-C6-C7 -176°; C4-C6-C7-C8 -177°; C6-C7-C8-C9 -175°; C7-C8-C9-C10 70° | 0.065 |

### CNc1ccc(C=O)cc1[N+](=O)[O-]

| conformer | shape | relative energy (eV) |
| --- | --- | --- |
| 1 | C1-N2-C3-C4 0°; C5-C6-C7-O8 0°; C9-C10-N11-O12 -179°; hydrogen bond N2-H···O12 1.86 Å | 0.000 |
| 2 | C1-N2-C3-C4 0°; C5-C6-C7-O8 -179°; C9-C10-N11-O12 179°; hydrogen bond N2-H···O12 1.85 Å | 0.047 |